# Isomers (calculated, isolated molecules, 298.15 K)

## C10H11NO3S2 (±0.03 eV)

| isomer | ΔH relative to the lowest isomer listed (eV) |
| --- | --- |
| COc1c(S(N)(=O)=O)sc2c(C)cccc12 | 0.000 |
| CSCOC(=S)Cc1ccc([N+](=O)[O-])cc1 | 2.723 |
| CSCC(=S)OCc1ccc([N+](=O)[O-])cc1 | 2.730 |

## C16H12FN3O2S (±0.014 eV)

| isomer | ΔH relative to the lowest isomer listed (eV) |
| --- | --- |
| CS(=O)(=O)/C(=C/c1ccc2ncncc2c1F)c1ccccn1 | 0.000 |
| CS(=O)(=O)/C(=C\c1ccc2ncncc2c1F)c1ccccn1 | 0.193 |